# Reaction energies, computed (isolated molecules, 298.15 K, from a machine-learned potential, ±0.6 kcal/mol)

reaction,reaction enthalpy (kcal/mol)
CP(C)C=CC(N)=O + BrBr = CP(C)C(Br)C(Br)C(N)=O,-25.7
CP(C)C=CC(N)=O + Br = CP(C)CC(Br)C(N)=O,-14.6
CP(C)C=CC(N)=O + C=CC=C = CP(C)C1CC=CCC1C(N)=O,-36.8
CP(C)C=CC(N)=O + Cl = CP(C)CC(Cl)C(N)=O,-13.1
CP(C)C=CC(N)=O + [H][H] = CP(C)CCC(N)=O,-28.0
CP(C)C=CC(N)=O + C = CC=CP(C)C + NC=O,7.9
CP(C)C=CC(N)=O + O = CP(C)CC(O)C(N)=O,-12.0
CP(C)C=CC(N)=O + ClCl = CP(C=CC(N)=O)CCl + Cl,-26.3
CCN(C)C(=O)CO + O = CCNC + O=C(O)CO,8.1
CCN(C)C(=O)CO + ClCl = CC(Cl)N(C)C(=O)CO + Cl,-31.4
CCN(C)C(=O)CO + ClCl = CCN(C)C(=O)C(O)Cl + Cl,-32.3
CCN(C)C(=O)CO = CCN(C)C(=O)C=O + [H][H],24.2
CCN(C)C(=O)CO + C = CCN(C)C(C)=O + CO,7.7
CCN(C)C(=O)CO + C = CCN(C)C=O + CCO,8.3
CC(=O)CCC(N)O + O = CC(O)(O)CCC(N)O,-7.0
CC(=O)CCC(N)O + C = CCCC(C)=O + NCO,8.3
CC(=O)CCC(N)O + CN = CN=C(C)CCC(N)O + O,0.4
CC(=O)CCC(N)O + CO = COC(C)(O)CCC(N)O,-9.5
CC(=O)CCC(N)O = CC(=O)CCC(N)=O + [H][H],0.2
CC(=O)CCC(N)O + NO = CC(CCC(N)O)=NO + O,-11.3
CC(=O)CCC(N)O + C#N = CC(O)(C#N)CCC(N)O,-12.5
CC(=O)CCC(N)O + [H][H] = CC(O)CCC(N)O,-13.0
CSc1ccc(O)cc1 + ClCl = Oc1ccc(SCCl)cc1 + Cl,-27.8
CSc1ccc(O)cc1 + OO = CS(=O)c1ccc(O)cc1 + O,-51.7
CSc1ccc(O)cc1 + O[N+](=O)[O-] = CSc1ccc(O)cc1[N+](=O)[O-] + O,-25.9
CSc1ccc(O)cc1 + ClCl = CSc1ccc(O)c(Cl)c1 + Cl,-30.5
CSc1ccc(O)cc1 + ClCl = CSc1ccc(O)cc1Cl + Cl,-28.5
CSc1ccc(O)cc1 + O[N+](=O)[O-] = CSc1ccc(O)c([N+](=O)[O-])c1 + O,-33.2
NC=C=CCCCO + C=CC=C = NC=C1CC=CCC1CCCO,-52.6
NC=C=CCCCO + Br = NCC(Br)=CCCCO,-27.8
NC=C=CCCCO + BrBr = NC(Br)C(Br)=CCCCO,-42.6
NC=C=CCCCO = C=CCC=C=CN + O,9.6
NC=C=CCCCO + Br = NC=CC(Br)CCCO,-31.7
NC=C=CCCCO + Cl = NC=C(Cl)CCCCO,-30.6
NC=C=CCCCO = NC=C=CCCC=O + [H][H],16.2
NC=C=CCCCO + C=CC=C = NC1CC=CCC1=CCCCO,-53.1
C=CCC(=O)NC + O = CNC(=O)CC(C)O,-16.5
C=CCC(=O)NC + C = C=CC + CNC(C)=O,1.6
C=CCC(=O)NC + C = C=C + CCC(=O)NC,4.5
C=CCC(=O)NC + ClCl = C=CCC(=O)NCCl + Cl,-30.7
C=CCC(=O)NC + Cl = CNC(=O)CCCCl,-17.0
C=CCC(=O)NC + BrBr = CNC(=O)CC(Br)CBr,-30.7
C=CCC(=O)NC + Cl = CNC(=O)CC(C)Cl,-18.6
C=CCC(=O)NC + Br = CNC(=O)CCCBr,-19.3
O=CCC(O)CS + CO = COC(O)CC(O)CS,-11.1
O=CCC(O)CS = O=CC=CCS + O,10.0
O=CCC(O)CS + OO = O=C(O)CC(O)CS + O,-88.2
O=CCC(O)CS + C = CC(O)CS + CC=O,2.5
O=CCC(O)CS = O=CCC(=O)CS + [H][H],19.1
O=CCC(O)CS + NO = ON=CCC(O)CS + O,-12.5
O=CCC(O)CS + ClCl = O=CCC(O)C(S)Cl + Cl,-27.3
O=CCC(O)CS + C = CC(O)CC=O + CS,3.6
CCCC1CO1 + ClCl = CCCC1(Cl)CO1 + Cl,-32.1
CCCC1CO1 + ClCl = CC(Cl)CC1CO1 + Cl,-32.0
CCCC1CO1 + O = CCCC(O)CO,-22.0
CCCC1CO1 + C = CC1CO1 + CCC,2.7